Reaction enthalpies from bond strengths (calculated, gas phase, 298.15 K, bond dissociation enthalpies in kcal/mol, from a machine-learned potential, ±0.5 kcal/mol)

COC(=O)c1cc(N)no1 + hydrogen peroxide (OO) → Nc1cc(C(=O)O)on1 + methyl hydroperoxide (COO): ΔH -2.5 kcal/mol
  broken: C-O in COC(=O)c1cc(N)no1 101.1, O-O in hydrogen peroxide (OO) 50.1
  formed: C-O in Nc1cc(C(=O)O)on1 109.6, O-O in methyl hydroperoxide (COO) 44.1

COC(=O)c1cc(NC(C)=O)no1 + hydrogen bromide (Br) → CC(=O)Nc1cc(Br)on1 + methyl formate (COC=O): ΔH 13.1 kcal/mol
  broken: C-C in COC(=O)c1cc(NC(C)=O)no1 109.8, Br-H in hydrogen bromide (Br) 87.2
  formed: C-Br in CC(=O)Nc1cc(Br)on1 84.5, C-H in methyl formate (COC=O) 99.4

COC(=O)c1cc(P(C)C)on1 + chloromethane (CCl) → Cc1cc(P(C)C)on1 + COC(=O)Cl: ΔH -4.3 kcal/mol
  broken: C-C in COC(=O)c1cc(P(C)C)on1 107.8, C-Cl in chloromethane (CCl) 83.6
  formed: C-C in Cc1cc(P(C)C)on1 109.7, C-Cl in COC(=O)Cl 86.0

COC(=O)c1cc(SC)no1 + hydrogen chloride (Cl) → chloromethane (CCl) + CSc1cc(C(=O)O)on1: ΔH -1.9 kcal/mol
  broken: C-O in COC(=O)c1cc(SC)no1 90.2, Cl-H in hydrogen chloride (Cl) 103.0
  formed: C-Cl in chloromethane (CCl) 83.6, O-H in CSc1cc(C(=O)O)on1 111.5

COC(=O)c1ccno1 + chlorine (ClCl) → O=C(OCCl)c1ccno1 + hydrogen chloride (Cl): ΔH -27.2 kcal/mol
  broken: C-H in COC(=O)c1ccno1 99.7, Cl-Cl in chlorine (ClCl) 57.8
  formed: C-Cl in O=C(OCCl)c1ccno1 81.7, H-Cl in hydrogen chloride (Cl) 103.0

COc1cc(-c2ccccc2)on1 + bromine (BrBr) → COc1cc(Br)on1 + bromobenzene (Brc1ccccc1): ΔH 5.7 kcal/mol
  broken: C-C in COc1cc(-c2ccccc2)on1 126.2, Br-Br in bromine (BrBr) 46.0
  formed: C-Br in COc1cc(Br)on1 84.4, C-Br in bromobenzene (Brc1ccccc1) 82.1

COc1cc(C(C)(C)C)on1 + hydrogen bromide (Br) → COc1cc(Br)on1 + isobutane (CC(C)C): ΔH 15.1 kcal/mol
  broken: C-C in COc1cc(C(C)(C)C)on1 109.1, Br-H in hydrogen bromide (Br) 87.2
  formed: C-Br in COc1cc(Br)on1 84.4, C-H in isobutane (CC(C)C) 96.8

COc1cc(C(C)=O)no1 + water (O) → methyl hydroperoxide (COO) + CC(=O)c1ccon1: ΔH 65.3 kcal/mol
  broken: O-C in COc1cc(C(C)=O)no1 110.2, O-H in water (O) 118.6
  formed: O-O in methyl hydroperoxide (COO) 44.1, C-H in CC(=O)c1ccon1 119.4